Proton affinities of C#CCC=Cc1cccc(SC)c1, computed (gas phase, 298.15 K, ±0.02 eV)

{"ion_formed": "C#CCC=Cc1cccc([SH+]C)c1", "atom": "S", "proton_affinity_ev": 8.820}